Computed isomers (isolated molecules, 298.15 K):

**C8H14O4S (±0.2 kcal/mol)**

isomer                       enthalpy above the lowest of these (kcal/mol)
CC(C)/C=C\C(=O)OCS(C)(=O)=O  2.1
CC(C)/C=C/C(=O)OCS(C)(=O)=O  0.0

**C7H10O3 (±0.2 kcal/mol)**

isomer               enthalpy above the lowest of these (kcal/mol)
CC(=O)CC(=O)/C=C\CO  1.5
CC(=O)CC(=O)/C=C/CO  0.0

**C6H10N2O3 (±0.2 kcal/mol)**

isomer                         enthalpy above the lowest of these (kcal/mol)
CC(=O)N[C@@H](C[C@H]1CO1)N=O   0.2
CC(=O)N[C@@H](C[C@@H]1CO1)N=O  0.0

**C9H13ClN4O (±0.7 kcal/mol)**

isomer                            enthalpy above the lowest of these (kcal/mol)
CCc1nc(/N=N/[C@@H]2CCNC2)c(Cl)o1  34.4
CC(=O)NCC(C)(C)c1nncnc1Cl         0.0